## Computed bond lengths and angles (gas phase, atoms numbered as in the SMILES, hydrogens last)

### C1CN[C@]23CNCC[C@@H]2CNCC[C@H]3C1

bond: length (Å)
C1-C2: 1.523
C2-N3: 1.465
N3-C4: 1.473
C4-C5: 1.547
C5-N6: 1.460
N6-C7: 1.460
C7-C8: 1.531
C8-C9: 1.526
C9-C10: 1.535
C10-N11: 1.462
N11-C12: 1.458
C12-C13: 1.538
C13-C14: 1.529
C14-C15: 1.527
C15-C1: 1.528
C9-C4: 1.540
C14-C4: 1.538
C1-H16: 1.092
C1-H17: 1.091
C2-H18: 1.099
C2-H19: 1.090
N3-H20: 1.011
C5-H21: 1.094
C5-H22: 1.087
N6-H23: 1.012
C7-H24: 1.090
C7-H25: 1.094
C8-H26: 1.093
C8-H27: 1.093
C9-H28: 1.097
C10-H29: 1.091
C10-H30: 1.092
N11-H31: 1.012
C12-H32: 1.091
C12-H33: 1.094
C13-H34: 1.094
C13-H35: 1.093
C14-H36: 1.095
C15-H37: 1.092
C15-H38: 1.092

angle: value (degrees)
C2-C1-C15: 111.9
C1-C2-N3: 110.9
C2-N3-C4: 113.2
N3-C4-C5: 111.6
N3-C4-C9: 110.7
N3-C4-C14: 104.6
C5-C4-C9: 105.0
C5-C4-C14: 114.4
C9-C4-C14: 110.6
C4-C5-N6: 113.0
C5-N6-C7: 113.4
N6-C7-C8: 115.0
C7-C8-C9: 109.0
C8-C9-C10: 115.3

### C1CN[C@]23CNN[C@@H]2C[C@H]3C1

bond: length (Å)
C1-C2: 1.553
C2-N3: 1.492
N3-C4: 1.474
C4-C5: 1.529
C5-N6: 1.537
N6-N7: 1.495
N7-C8: 1.454
C8-C9: 1.554
C9-C10: 1.579
C10-C11: 1.510
C11-C1: 1.554
C8-C4: 1.522
C10-C4: 1.556
C1-H12: 1.091
C1-H13: 1.092
C2-H14: 1.098
C2-H15: 1.090
N3-H16: 1.017
C5-H17: 1.088
C5-H18: 1.091
N6-H19: 1.011
N7-H20: 1.015
C8-H21: 1.093
C9-H22: 1.086
C9-H23: 1.087
C10-H24: 1.088
C11-H25: 1.090
C11-H26: 1.091

angle: value (degrees)
C2-C1-C11: 116.4
C1-C2-N3: 116.2
C2-N3-C4: 101.8
N3-C4-C5: 107.9
N3-C4-C8: 128.4
N3-C4-C10: 101.2
C5-C4-C8: 94.4
C5-C4-C10: 141.7
C8-C4-C10: 86.2
C4-C5-N6: 98.6
C5-N6-N7: 110.9
N6-N7-C8: 97.4
N7-C8-C9: 145.9
N7-C8-C4: 107.1

### C1CN[C@]23NCC[C@H]2CCN[C@@H]3C1

bond: length (Å)
C1-C2: 1.522
C2-N3: 1.461
N3-C4: 1.477
C4-N5: 1.452
N5-C6: 1.476
C6-C7: 1.542
C7-C8: 1.532
C8-C9: 1.530
C9-C10: 1.523
C10-N11: 1.462
N11-C12: 1.461
C12-C13: 1.528
C13-C1: 1.521
C8-C4: 1.536
C12-C4: 1.539
C1-H14: 1.092
C1-H15: 1.094
C2-H16: 1.090
C2-H17: 1.093
N3-H18: 1.015
N5-H19: 1.012
C6-H20: 1.090
C6-H21: 1.091
C7-H22: 1.090
C7-H23: 1.086
C8-H24: 1.091
C9-H25: 1.093
C9-H26: 1.093
C10-H27: 1.091
C10-H28: 1.090
N11-H29: 1.014
C12-H30: 1.097
C13-H31: 1.090
C13-H32: 1.093

angle: value (degrees)
C2-C1-C13: 109.3
C1-C2-N3: 113.0
C2-N3-C4: 115.2
N3-C4-N5: 109.5
N3-C4-C8: 109.3
N3-C4-C12: 112.6
N5-C4-C8: 100.7
N5-C4-C12: 110.1
C8-C4-C12: 113.9
C4-N5-C6: 108.0
N5-C6-C7: 104.9
C6-C7-C8: 104.0
C7-C8-C9: 110.9
C7-C8-C4: 101.6

### C1CN[C@]23NCC[C@@H]2CCN[C@H]3C1

bond: length (Å)
C1-C2: 1.539
C2-N3: 1.472
N3-C4: 1.479
C4-N5: 1.458
N5-C6: 1.497
C6-C7: 1.554
C7-C8: 1.518
C8-C9: 1.510
C9-C10: 1.565
C10-N11: 1.479
N11-C12: 1.452
C12-C13: 1.514
C13-C1: 1.537
C8-C4: 1.525
C12-C4: 1.535
C1-H14: 1.092
C1-H15: 1.094
C2-H16: 1.093
C2-H17: 1.090
N3-H18: 1.015
N5-H19: 1.010
C6-H20: 1.089
C6-H21: 1.090
C7-H22: 1.089
C7-H23: 1.087
C8-H24: 1.095
C9-H25: 1.093
C9-H26: 1.090
C10-H27: 1.090
C10-H28: 1.091
N11-H29: 1.013
C12-H30: 1.098
C13-H31: 1.093
C13-H32: 1.090

angle: value (degrees)
C2-C1-C13: 113.4
C1-C2-N3: 116.4
C2-N3-C4: 109.6
N3-C4-N5: 108.9
N3-C4-C8: 114.9
N3-C4-C12: 107.8
N5-C4-C8: 97.8
N5-C4-C12: 118.7
C8-C4-C12: 108.8
C4-N5-C6: 104.2
N5-C6-C7: 106.2
C6-C7-C8: 99.7
C7-C8-C9: 129.9
C7-C8-C4: 101.4

### C1CN[C@]23NCC[C@@H]2CCN[C@@H]3C1

bond: length (Å)
C1-C2: 1.526
C2-N3: 1.464
N3-C4: 1.464
C4-N5: 1.461
N5-C6: 1.486
C6-C7: 1.554
C7-C8: 1.524
C8-C9: 1.514
C9-C10: 1.536
C10-N11: 1.462
N11-C12: 1.466
C12-C13: 1.524
C13-C1: 1.528
C8-C4: 1.531
C12-C4: 1.533
C1-H14: 1.092
C1-H15: 1.095
C2-H16: 1.090
C2-H17: 1.090
N3-H18: 1.012
N5-H19: 1.014
C6-H20: 1.087
C6-H21: 1.089
C7-H22: 1.088
C7-H23: 1.089
C8-H24: 1.098
C9-H25: 1.094
C9-H26: 1.092
C10-H27: 1.094
C10-H28: 1.090
N11-H29: 1.012
C12-H30: 1.096
C13-H31: 1.092
C13-H32: 1.090

angle: value (degrees)
C2-C1-C13: 110.4
C1-C2-N3: 113.4
C2-N3-C4: 112.3
N3-C4-N5: 106.1
N3-C4-C8: 110.2
N3-C4-C12: 112.0
N5-C4-C8: 103.5
N5-C4-C12: 114.9
C8-C4-C12: 109.9
C4-N5-C6: 104.5
N5-C6-C7: 107.8
C6-C7-C8: 102.5
C7-C8-C9: 122.2
C7-C8-C4: 102.1

### C1CN[C@]23OCC[C@H]2CC[C@H]3C1

bond: length (Å)
C1-C2: 1.524
C2-N3: 1.471
N3-C4: 1.435
C4-O5: 1.454
O5-C6: 1.424
C6-C7: 1.519
C7-C8: 1.523
C8-C9: 1.553
C9-C10: 1.543
C10-C11: 1.520
C11-C12: 1.515
C12-C1: 1.531
C8-C4: 1.534
C11-C4: 1.523
C1-H13: 1.093
C1-H14: 1.091
C2-H15: 1.096
C2-H16: 1.090
N3-H17: 1.013
C6-H18: 1.089
C6-H19: 1.095
C7-H20: 1.091
C7-H21: 1.089
C8-H22: 1.087
C9-H23: 1.090
C9-H24: 1.090
C10-H25: 1.089
C10-H26: 1.091
C11-H27: 1.096
C12-H28: 1.092
C12-H29: 1.091

angle: value (degrees)
C2-C1-C12: 111.5
C1-C2-N3: 110.6
C2-N3-C4: 110.9
N3-C4-O5: 110.8
N3-C4-C8: 117.0
N3-C4-C11: 109.9
O5-C4-C8: 104.3
O5-C4-C11: 109.1
C8-C4-C11: 105.3
C4-O5-C6: 110.9
O5-C6-C7: 105.5
C6-C7-C8: 101.0
C7-C8-C9: 113.7
C7-C8-C4: 103.2